Computed proton affinities of CN(CN)C(=O)CO (gas phase, 298.15 K, machine-learned potential, ±1.9 kJ/mol)

ion formed	atom	proton affinity (kJ/mol)
CN(CN)C(=[OH+])CO	O	915.4
CN(C[NH3+])C(=O)CO	N	912.5